Tautomeric equilibria, calculated (isolated molecules, 298.15 K, ±0.014 to 0.04 eV)

tautomer A: tautomer B | ΔH (A to B) (eV) | ΔG (A to B) (eV)
C=C(O)N(C(=O)n1cnnc1C(F)(F)CC)c1cccc(C)c1: CCC(F)(F)c1nncn1C(=O)N(C(C)=O)c1cccc(C)c1 | -0.862 | -0.863
C=C(O)NC(C)C#N: CC(=O)NC(C)C#N | -1.039 | -1.087
CC(O)=NC(C)C#N: CC(=O)NC(C)C#N | -0.497 | -0.527
CC(O)=NC(C)CC=C(O)O: CC(=O)NC(C)CCC(=O)O | -1.550 | -1.593
C=C(O)NC(C)CCC(=O)O: CC(=O)NC(C)CCC(=O)O | -1.138 | -1.166
C=C(O)NC(C)CC=C(O)O: CC(=O)NC(C)CCC(=O)O | -2.111 | -2.160
CC(=O)NC(C)CC=C(O)O: CC(=O)NC(C)CCC(=O)O | -0.895 | -0.928
COC(O)=C(N)C(O)=NCc1ccccc1: COC(=O)C(N)C(=O)NCc1ccccc1 | -0.914 | -0.947
COC(O)C(=N)C(=O)NCc1ccccc1: COC(=O)C(N)C(=O)NCc1ccccc1 | -0.851 | -0.850
COC(=O)C(=N)C(O)NCc1ccccc1: COC(=O)C(N)C(=O)NCc1ccccc1 | -0.981 | -0.991
COC(O)C(=N)C(O)=NCc1ccccc1: COC(=O)C(N)C(=O)NCc1ccccc1 | -1.466 | -1.465
S=c1cc[nH]c(-c2ccccc2)n1: Sc1ccnc(-c2ccccc2)n1 | -0.481 | -0.481
S=c1ccnc(-c2ccccc2)[nH]1: Sc1ccnc(-c2ccccc2)n1 | -0.043 | -0.057
CSc1ccc(=O)[nH]n1: CSc1ccc(O)nn1 | 0.233 | 0.236
C#CN1N=C(C(=O)OC)C(CCN=c2[nH]c(Cl)no2)C1=N: C#Cn1nc(C(=O)OC)c(CCNc2nc(Cl)no2)c1N | -1.165 | -1.173
C#CN1N=C(C(=O)OC)C(CCNc2nc(Cl)no2)C1=N: C#Cn1nc(C(=O)OC)c(CCNc2nc(Cl)no2)c1N | -0.671 | -0.668
C#Cn1nc(C(=O)OC)c(CCN=c2[nH]c(Cl)no2)c1N: C#Cn1nc(C(=O)OC)c(CCNc2nc(Cl)no2)c1N | -0.730 | -0.690
C#Cn1[nH]c(C(=O)OC)c(CCNc2nc(Cl)no2)c1=N: C#Cn1nc(C(=O)OC)c(CCNc2nc(Cl)no2)c1N | -0.799 | -0.796
[O-][N+](O)=C1C=CC(=[N+]([O-])O)C=C1: O=[N+]([O-])C1C=CC([N+](=O)[O-])C=C1 | 0.283 | 0.259
O=[N+]([O-])C1C=CC(=[N+]([O-])O)C=C1: O=[N+]([O-])C1C=CC([N+](=O)[O-])C=C1 | 0.016 | 0.020
N=NC1=NC2=C(NN1)C(S)CN2: NNc1nnc2c(n1)NCC2S | -1.690 | -1.716
N=NC1=NNC2=C(NCC2S)N1: NNc1nnc2c(n1)NCC2S | -1.457 | -1.489
NN=C1N=NC2C(=NCC2S)N1: NNc1nnc2c(n1)NCC2S | -0.978 | -0.998
NNC1=NC2=NCC(S)C2=NN1: NNc1nnc2c(n1)NCC2S | -0.278 | -0.288
C=C1N=NC=CN1: Cc1nccnn1 | -1.149 | -1.154
NC(O)=CNC=C[N+](=O)[O-]: NC(=O)CN=CC[N+](=O)[O-] | -0.712 | -0.745
NC(O)=CN=CC[N+](=O)[O-]: NC(=O)CN=CC[N+](=O)[O-] | -0.577 | -0.600
NC(O)=CNC=C=[N+]([O-])O: NC(=O)CN=CC[N+](=O)[O-] | -2.688 | -2.696
N=C(O)CN=CC=[N+]([O-])O: NC(=O)CN=CC[N+](=O)[O-] | -0.713 | -0.771
OB(O)c1cnc[nH]1: OB(O)c1c[nH]cn1 | -0.009 | 0.000